Computed geometry (isolated molecules, Å, at the energy minimum):

31
C9H19NO2
C 1.4139 0.8159 -2.2761
C -1.6847 -1.1267 2.7385
H -0.6451 2.4149 -2.1303
H -2.5231 -0.4823 3.0061
O 0.1155 0.6055 -2.7908
H 1.3722 1.4515 -1.3845
H 2.0156 -1.1723 -2.7940
C -0.5442 1.8239 -3.0460
C -1.5864 -0.0978 0.4734
H -1.0636 1.5098 2.6215
H 0.9066 -1.6495 2.3055
C -0.2353 0.8569 2.3419
H 0.3500 0.6435 3.2366
H -1.9951 -1.0021 0.0163
C 1.9950 -0.5319 -1.9137
C 1.3898 -0.8394 0.4261
H -1.5318 1.5868 -3.4304
O 2.3029 -0.1146 0.7907
C 0.3703 -1.4043 1.3887
C -0.7777 -0.4305 1.7260
H -1.1358 -1.3638 3.6508
H 0.4111 1.3916 1.6484
H -0.9822 0.4141 -0.2764
N 1.2281 -1.1932 -0.8795
H -0.0020 2.4187 -3.7869
H 3.0096 -0.4011 -1.5452
H 0.3510 -1.6041 -1.1454
H -0.0569 -2.3270 0.9882
H -2.0879 -2.0560 2.3324
H 2.0445 1.3120 -3.0234
H -2.4242 0.5513 0.7314
SMILES: COCCNC(=O)CC(C)(C)C

20
C8H9NO2
C 1.1202 -0.1971 -1.9941
O 0.6977 1.3702 -0.2945
C 1.3214 1.2396 -1.4809
C -0.0881 -0.6567 -1.1803
H -1.7714 1.4330 2.7324
H -2.6545 -0.8097 1.9904
C -1.0710 0.7151 2.3367
H -1.9320 0.8902 0.3034
H -0.9651 -1.4824 2.0472
C 2.3087 -0.9948 -1.6929
H -0.0856 0.7469 2.7765
N 3.2229 -1.6445 -1.4121
C -1.1586 0.3945 0.8746
H -0.1298 -1.7303 -1.0226
C 0.0938 0.1183 0.1205
H 0.9667 -0.1759 -3.0695
H 0.8146 -0.3871 0.7697
C -1.5973 -0.6196 1.8967
O 1.9097 2.1204 -2.0264
H -1.0023 -0.3300 -1.6750
SMILES: N#C[C@H]1C[C@H](C2CC2)OC1=O

20
C8H9NO2
O 2.4912 2.1975 0.8807
N 3.3827 1.3882 -2.6524
C -1.6862 -1.1983 1.8237
H 1.0892 -0.7085 -1.2089
H 0.1941 -1.8288 0.8380
H -1.1319 0.8518 0.1768
H 0.6721 2.3086 -1.3679
H -2.6302 -1.0590 -0.1806
H -0.2684 0.1331 -1.9734
H -2.0634 -2.7317 0.2549
H -2.1307 -0.2680 2.1445
C -0.6225 -1.1227 0.7698
O 0.7130 0.8463 1.0852
C 1.2784 1.4372 -1.1086
C 1.6122 1.5664 0.3838
C -0.2491 0.2058 0.2111
C 0.4388 0.1638 -1.1495
C -1.9820 -1.6709 0.4299
C 2.4621 1.4282 -1.9554
H -1.5695 -1.9391 2.5982
SMILES: N#C[C@H]1C[C@@H](C2CC2)OC1=O

49
C15H25N3O3S2Si
C -3.8815 2.3108 3.3666
H -2.9454 2.6882 3.7651
C -1.0576 -0.4116 0.1232
C -2.4927 0.9343 1.4602
H 0.4116 -3.0270 -3.2212
H -2.5537 0.8958 -0.7045
O -1.0500 -0.8986 4.7013
S 0.2827 1.6933 -1.9102
H 3.3430 -0.0600 0.2633
H 0.8645 3.3768 -0.3988
H 2.4562 -0.0806 -5.4435
C 2.2435 0.3296 -4.4542
C 2.3297 0.2737 0.0407
C -0.5281 -0.8921 -1.1914
O -0.1525 -2.7262 5.8616
H 0.5770 -2.8561 5.2474
C -0.9529 -0.4287 2.3857
H 2.1427 -2.6722 -3.1454
S -3.7714 2.1157 1.5831
C -2.0914 0.5077 0.1912
H 1.6875 -0.0644 0.8592
H 2.1182 -1.3267 -1.1960
H 0.2175 1.9939 0.4874
H -1.3521 -0.8839 -1.9073
C 1.2148 -2.4420 -3.6712
H -0.6185 -0.5226 -5.6416
H -1.1185 -1.1800 6.6880
H 2.9745 2.1276 -0.8283
N -0.4841 -0.8963 1.2400
N -1.9244 0.4667 2.5714
C -0.4018 -1.3711 5.8991
H -1.0422 0.7622 -4.5127
H -0.1985 -1.9254 -1.0670
C -0.2716 -0.9605 3.6208
C -0.7496 -0.2866 -4.5838
H -4.1256 1.3650 3.8388
H 1.3338 -2.7862 -4.7003
H -4.6779 3.0325 3.5306
C 2.3025 1.7884 -0.0386
N 1.9737 -0.3258 -1.2490
H 2.6510 2.1990 0.9114
C 0.8967 2.2911 -0.3134
H 1.9971 1.3849 -4.5657
Si 0.8461 -0.6065 -3.6617
H -1.5754 -0.8950 -4.2137
H 0.5073 -0.7855 6.0306
C 0.6479 -0.0856 -1.8226
H 3.1431 0.2534 -3.8448
O 0.8552 -1.3936 3.6202
SMILES: CSc1cc(C[C@]2([Si](C)(C)C)NCCCS2)nc(C(=O)OCO)n1